Proton affinities (calculated, gas phase, 298.15 K, ±0.5 kcal/mol):

NC(Cc1ccccc1)C(=O)NCc1ccco1

ion formed	atom	proton affinity (kcal/mol)
[NH3+]C(Cc1ccccc1)C(=O)NCc1ccco1	N	228.9
NC(Cc1ccccc1)C(=[OH+])NCc1ccco1	O	226.5

NC(Cl)C(=O)NCBr

ion formed	atom	proton affinity (kcal/mol)
[NH3+]C(Cl)C(=O)NCBr	N	206.7
NC(Cl)C(=[OH+])NCBr	O	205.9

NC(Cl)C(=O)NCC1CC1

ion formed	atom	proton affinity (kcal/mol)
NC(Cl)C(=[OH+])NCC1CC1	O	215.7
[NH3+]C(Cl)C(=O)NCC1CC1	N	212.9